**Enthalpies of isomers (calculated, gas phase, 298.15 K)**

C13H11N (±0.03 eV)

isomer                            ΔH relative to the lowest isomer listed (eV)
C=CC[C@@H]1C=C1c1ccc(C#N)cc1      2.105
C#C[C@H]1C=C[C@@H](c2ccncc2)C=C1  1.845
N#C[C@H]1C=C[C@@H](c2ccccc2)C=C1  0.146
N#Cc1ccc(C2C=CCC=C2)cc1           0.000

C6H11ClO2S (±0.009 eV)

isomer                           ΔH relative to the lowest isomer listed (eV)
CS(=O)(=O)[C@@H]1CC[C@H](Cl)C1   0.067
CS(=O)(=O)[C@@H]1CC[C@@H](Cl)C1  0.000

C9H12O (±0.009 eV)

isomer                ΔH relative to the lowest isomer listed (eV)
C=C/C=C(/C)C(=O)CC=C  0.134
C=C/C=C(\C)C(=O)CC=C  0.000

C16H23NO (±0.012 eV)

isomer                                 ΔH relative to the lowest isomer listed (eV)
C=C[C@@H](OC/C=C\C(C)(C)C)c1ccc(N)cc1  0.167
C=C[C@@H](OC/C=C/C(C)(C)C)c1ccc(N)cc1  0.000

C4H10O2S2 (±0.008 eV)

isomer                  ΔH relative to the lowest isomer listed (eV)
C[S@@](=O)[C@H](CO)CS   0.020
C[S@@](=O)[C@@H](CO)CS  0.000

C6H8N4O (±0.009 eV)

isomer            ΔH relative to the lowest isomer listed (eV)
NCO/N=C\c1ncccn1  0.163
NCO/N=C/c1ncccn1  0.000

C19H27NOS (±0.014 eV)

isomer                                               ΔH relative to the lowest isomer listed (eV)
c1ccc(CO[C@@H]2CCN[C@@H]3CCC[C@]34CCCS[C@@H]24)cc1   0.261
c1ccc(CO[C@@H]2CCN[C@H]3CCC[C@@]34CCCS[C@H]24)cc1    0.218
c1ccc(CO[C@@H]2CCN[C@@H]3CCC[C@]34CCCS[C@H]24)cc1    0.066
c1ccc(CO[C@@H]2CCN[C@@H]3CCC[C@@]34CCCS[C@@H]24)cc1  0.000

C8H15NO3 (±0.01 eV)

isomer                         ΔH relative to the lowest isomer listed (eV)
CC(=O)O[C@@H]1CCC[C@H](CO)N1   0.068
CC(=O)O[C@@H]1CCC[C@@H](CO)N1  0.000